**Bonds broken and formed, calculated (isolated molecules, 298.15 K, bond dissociation enthalpies in kcal/mol, machine-learned potential, ±0.5 kcal/mol)**

CC(C)C1CC(=O)N1 + hydrogen peroxide (OO) → methanol (CO) + CC(O)C1CC(=O)N1: ΔH -49.1 kcal/mol
  broken: C-C in CC(C)C1CC(=O)N1 88.8, O-O in hydrogen peroxide (OO) 50.1
  formed: C-O in methanol (CO) 91.8, C-O in CC(O)C1CC(=O)N1 96.2

CC1C(=O)NC1CCl + hydrogen chloride (Cl) → chloromethane (CCl) + O=C1CC(CCl)N1: ΔH 9.6 kcal/mol
  broken: C-C in CC1C(=O)NC1CCl 91.8, Cl-H in hydrogen chloride (Cl) 103.0
  formed: C-Cl in chloromethane (CCl) 83.6, C-H in O=C1CC(CCl)N1 101.6